Hydrolysis of the C(=O)-O bond with O by substituent, calculated (isolated molecules, 298.15 K, ±2 kJ/mol)

{"substituent": "bromo", "molecule": "C=CC(N)C(=O)OCBr", "product": "C=CC(N)C(=O)O + OCBr", "reaction_enthalpy_kj_per_mol": 0.4}
{"substituent": "nitro", "molecule": "C=CC(N)C(=O)OC[N+](=O)[O-]", "product": "C=CC(N)C(=O)O + O=[N+]([O-])CO", "reaction_enthalpy_kj_per_mol": 0.9}
{"substituent": "formyl", "molecule": "C=CC(N)C(=O)OCC=O", "product": "C=CC(N)C(=O)O + O=CCO", "reaction_enthalpy_kj_per_mol": 2.1}
{"substituent": "methoxy", "molecule": "C=CC(N)C(=O)OCOC", "product": "C=CC(N)C(=O)O + COCO", "reaction_enthalpy_kj_per_mol": 4.1}
{"substituent": "acetyl", "molecule": "C=CC(N)C(=O)OCC(C)=O", "product": "C=CC(N)C(=O)O + CC(=O)CO", "reaction_enthalpy_kj_per_mol": 5.2}
{"substituent": "carboxy", "molecule": "C=CC(N)C(=O)OCC(=O)O", "product": "C=CC(N)C(=O)O + O=C(O)CO", "reaction_enthalpy_kj_per_mol": 7.1}
{"substituent": "trifluoromethyl", "molecule": "C=CC(N)C(=O)OCC(F)(F)F", "product": "C=CC(N)C(=O)O + OCC(F)(F)F", "reaction_enthalpy_kj_per_mol": 8.1}
{"substituent": "cyano", "molecule": "C=CC(N)C(=O)OCC#N", "product": "C=CC(N)C(=O)O + N#CCO", "reaction_enthalpy_kj_per_mol": 9.9}
{"substituent": "acetamido", "molecule": "C=CC(N)C(=O)OCNC(C)=O", "product": "C=CC(N)C(=O)O + CC(=O)NCO", "reaction_enthalpy_kj_per_mol": 11.8}
{"substituent": "aminomethyl", "molecule": "C=CC(N)C(=O)OCCN", "product": "C=CC(N)C(=O)O + NCCO", "reaction_enthalpy_kj_per_mol": 12.8}
{"substituent": "mercapto", "molecule": "C=CC(N)C(=O)OCS", "product": "C=CC(N)C(=O)O + OCS", "reaction_enthalpy_kj_per_mol": 14.3}
{"substituent": "hydroxy", "molecule": "C=CC(N)C(=O)OCO", "product": "C=CC(N)C(=O)O + OCO", "reaction_enthalpy_kj_per_mol": 15.2}
{"substituent": "dimethylamino", "molecule": "C=CC(N)C(=O)OCN(C)C", "product": "C=CC(N)C(=O)O + CN(C)CO", "reaction_enthalpy_kj_per_mol": 16.1}
{"substituent": "hydroxymethyl", "molecule": "C=CC(N)C(=O)OCCO", "product": "C=CC(N)C(=O)O + OCCO", "reaction_enthalpy_kj_per_mol": 16.2}
{"substituent": "cyclopropyl", "molecule": "C=CC(N)C(=O)OCC1CC1", "product": "C=CC(N)C(=O)O + OCC1CC1", "reaction_enthalpy_kj_per_mol": 19.7}
{"substituent": "phenyl", "molecule": "C=CC(N)C(=O)OCc1ccccc1", "product": "C=CC(N)C(=O)O + OCc1ccccc1", "reaction_enthalpy_kj_per_mol": 20.5}
{"substituent": "methyl", "molecule": "C=CC(N)C(=O)OCC", "product": "C=CC(N)C(=O)O + CCO", "reaction_enthalpy_kj_per_mol": 21.4}
{"substituent": "H", "molecule": "C=CC(N)C(=O)OC", "product": "C=CC(N)C(=O)O + CO", "reaction_enthalpy_kj_per_mol": 21.5}
{"substituent": "ethyl", "molecule": "C=CC(N)C(=O)OCCC", "product": "C=CC(N)C(=O)O + CCCO", "reaction_enthalpy_kj_per_mol": 22.2}
{"substituent": "isopropyl", "molecule": "C=CC(N)C(=O)OCC(C)C", "product": "C=CC(N)C(=O)O + CC(C)CO", "reaction_enthalpy_kj_per_mol": 22.3}